Computed bond dissociation enthalpy by substituent (isolated molecules, 298.15 K, ±2 kJ/mol)

substituent: molecule | product | bond dissociation enthalpy (kJ/mol)
- H: COC(=O)C(O)C(C)=O | COC(=O)[C](O)C(C)=O + [H] | 323.4
- chloromethyl: COC(=O)C(O)C(=O)CCCl | COC(=O)[C](O)C(=O)CCCl + [H] | 326.3
- acetamido: COC(=O)C(O)C(=O)CNC(C)=O | COC(=O)[C](O)C(=O)CNC(C)=O + [H] | 327.2
- 4-chlorophenyl: COC(=O)C(O)C(=O)Cc1ccc(Cl)cc1 | COC(=O)[C](O)C(=O)Cc1ccc(Cl)cc1 + [H] | 342.7
- acetoxy: COC(=O)C(O)C(=O)COC(C)=O | COC(=O)[C](O)C(=O)COC(C)=O + [H] | 342.7
- 4-aminophenyl: COC(=O)C(O)C(=O)Cc1ccc(N)cc1 | COC(=O)[C](O)C(=O)Cc1ccc(N)cc1 + [H] | 345.3